Isomers (calculated, isolated molecules, 298.15 K)

C10H13FN2O (±1 kJ/mol)

{"isomer": "CO/C(CF)=N\\Cc1ccc(N)cc1", "relative_enthalpy_kj_per_mol": 11.8}
{"isomer": "CO/C(CF)=N/Cc1ccc(N)cc1", "relative_enthalpy_kj_per_mol": 0.0}

C12H14ClNO3 (±1.1 kJ/mol)

{"isomer": "CO/C(Cc1ccc(Cl)cc1)=N/CCC(=O)O", "relative_enthalpy_kj_per_mol": 0.0}
{"isomer": "CO/C(Cc1ccc(Cl)cc1)=N\\CCC(=O)O", "relative_enthalpy_kj_per_mol": 15.9}

C8H8O2 (±0.8 kJ/mol)

{"isomer": "O/C=C\\C=C\\c1ccco1", "relative_enthalpy_kj_per_mol": 0.1}
{"isomer": "O/C=C/C=C/c1ccco1", "relative_enthalpy_kj_per_mol": 0.0}
{"isomer": "O/C=C\\C=C/c1ccco1", "relative_enthalpy_kj_per_mol": 7.6}
{"isomer": "O/C=C/C=C\\c1ccco1", "relative_enthalpy_kj_per_mol": 4.6}

C15H29N2O2PS (±4 kJ/mol)

{"isomer": "CP(C)[C@@]1([N+](=O)[O-])CCCC[C@H]1CCC[C@H]1CNCSC1", "relative_enthalpy_kj_per_mol": 247.0}
{"isomer": "CCO[C@@H]1[C@@H](C(=O)N[C@H]2CCSC2)CCC[C@H]1[P@@](C)CN", "relative_enthalpy_kj_per_mol": 0.0}